Computed vibrations (gas phase, harmonic)

C[C@@H]1CCCCCC[C@H]1/C=N/c1ccc(F)c([Si](C)(C)C)c1, C19H30FNSi:

Vibrational wavenumbers, cm⁻¹: 17, 27, 30, 42, 66, 81, 92, 116, 125, 134, 152, 166, 170, 184, 186, 193, 199, 206, 223, 244, 248, 264, 277, 303, 328, 338, 352, 366, 375, 410, 432, 460, 461, 482, 501, 533, 553, 566, 623, 635, 682, 697, 703, 707, 727, 738, 761, 782, 783, 796, 814, 827, 846, 861, 866, 868, 873, 903, 911, 928, 950, 958, 968, 979, 1001, 1008, 1047, 1060, 1080, 1090, 1116, 1130, 1136, 1150, 1151, 1174, 1184, 1227, 1228, 1245, 1255, 1259, 1278, 1284, 1288, 1288, 1295, 1305, 1311, 1320, 1324, 1334, 1372, 1381, 1388, 1391, 1394, 1398, 1406, 1415, 1417, 1418, 1457, 1463, 1463, 1468, 1472, 1480, 1484, 1487, 1494, 1496, 1502, 1506, 1509, 1510, 1530, 1624, 1636, 1705, 2985, 2989, 3017, 3018, 3019, 3025, 3029, 3029, 3030, 3031, 3035, 3043, 3051, 3054, 3059, 3064, 3078, 3082, 3104, 3106, 3107, 3109, 3110, 3111, 3116, 3122, 3123, 3172, 3198, 3214
Zero-point energy: 283.3 kcal/mol
Entropy at 298.15 K (vibrations below 60 cm^-1 counted as 60): 691.1 J/(mol K)
Rotational constants (GHz): 0.507, 0.100, 0.092

C[C@@H]1CCCCCC[C@H]1/C=N\c1ccc(F)c([Si](C)(C)C)c1, C19H30FNSi:

Vibrational wavenumbers, cm⁻¹: 15, 19, 28, 43, 64, 79, 87, 115, 132, 153, 162, 171, 181, 185, 191, 202, 203, 222, 238, 247, 258, 269, 280, 299, 335, 340, 357, 381, 391, 431, 441, 455, 466, 486, 491, 540, 592, 598, 635, 657, 682, 691, 702, 708, 738, 744, 752, 776, 782, 790, 806, 827, 846, 862, 865, 869, 874, 901, 910, 916, 931, 947, 961, 967, 996, 1009, 1028, 1060, 1066, 1091, 1107, 1133, 1136, 1140, 1150, 1166, 1203, 1219, 1234, 1242, 1250, 1273, 1278, 1285, 1287, 1289, 1295, 1301, 1308, 1322, 1329, 1353, 1370, 1387, 1391, 1394, 1398, 1406, 1408, 1413, 1421, 1424, 1457, 1462, 1463, 1468, 1472, 1480, 1482, 1488, 1492, 1497, 1503, 1506, 1510, 1514, 1518, 1621, 1639, 1699, 2985, 3009, 3019, 3022, 3023, 3023, 3025, 3028, 3029, 3034, 3038, 3056, 3059, 3065, 3066, 3070, 3075, 3081, 3100, 3103, 3104, 3106, 3109, 3109, 3111, 3116, 3125, 3168, 3193, 3213
Zero-point energy: 283.6 kcal/mol
Entropy at 298.15 K (vibrations below 60 cm^-1 counted as 60): 682.0 J/(mol K)
Rotational constants (GHz): 0.370, 0.181, 0.157

CC(C)[C@]1(OCC2(Br)CCC2)[C@@H]2CCS[C@@H]21, C13H21BrOS:

Vibrational wavenumbers, cm⁻¹: 24, 36, 60, 71, 108, 116, 122, 140, 185, 210, 229, 233, 251, 269, 282, 287, 315, 347, 366, 417, 438, 470, 504, 550, 586, 616, 693, 699, 707, 793, 797, 832, 861, 882, 899, 911, 927, 930, 932, 950, 960, 978, 986, 990, 1006, 1036, 1056, 1085, 1090, 1094, 1125, 1145, 1158, 1168, 1184, 1194, 1195, 1203, 1208, 1253, 1264, 1266, 1274, 1291, 1303, 1305, 1313, 1335, 1350, 1369, 1399, 1409, 1418, 1438, 1480, 1486, 1489, 1491, 1497, 1503, 1505, 1511, 1515, 1520, 3001, 3032, 3037, 3056, 3060, 3068, 3071, 3073, 3081, 3087, 3100, 3108, 3109, 3114, 3120, 3123, 3130, 3143, 3154, 3177, 3184
Zero-point energy: 200.0 kcal/mol
Entropy at 298.15 K (vibrations below 60 cm^-1 counted as 60): 558.6 J/(mol K)
Rotational constants (GHz): 0.583, 0.241, 0.198

O=C1N[C@@H](c2ccc(C(F)(F)F)cc2)[C@@H]1C1CC1, C13H12F3NO:

Vibrational wavenumbers, cm⁻¹: 2, 30, 38, 43, 74, 113, 146, 166, 172, 216, 256, 278, 350, 387, 395, 410, 415, 430, 477, 508, 560, 584, 613, 640, 665, 705, 739, 760, 780, 801, 820, 832, 856, 859, 866, 926, 936, 977, 996, 1001, 1026, 1037, 1054, 1061, 1091, 1093, 1127, 1129, 1142, 1177, 1179, 1202, 1207, 1208, 1210, 1237, 1242, 1260, 1319, 1340, 1348, 1359, 1386, 1392, 1412, 1455, 1474, 1518, 1560, 1632, 1670, 1848, 3059, 3077, 3142, 3153, 3158, 3179, 3186, 3208, 3214, 3231, 3251, 3613
Zero-point energy: 143.9 kcal/mol
Entropy at 298.15 K (vibrations below 60 cm^-1 counted as 60): 532.5 J/(mol K)
Rotational constants (GHz): 1.184, 0.164, 0.156

O=C(NCBr)OCCc1ccccc1, C10H12BrNO2:

Vibrational wavenumbers, cm⁻¹: 17, 26, 40, 49, 84, 104, 148, 189, 238, 303, 333, 354, 412, 414, 502, 535, 573, 590, 605, 628, 642, 713, 766, 779, 787, 849, 863, 911, 929, 989, 992, 1004, 1007, 1021, 1050, 1058, 1104, 1113, 1173, 1180, 1200, 1226, 1234, 1246, 1278, 1294, 1334, 1360, 1364, 1379, 1426, 1483, 1488, 1490, 1502, 1521, 1535, 1634, 1655, 1810, 3052, 3062, 3103, 3128, 3138, 3165, 3170, 3184, 3194, 3206, 3219, 3644
Zero-point energy: 131.2 kcal/mol
Entropy at 298.15 K (vibrations below 60 cm^-1 counted as 60): 498.6 J/(mol K)
Rotational constants (GHz): 0.694, 0.321, 0.251

Cc1ccc(C(N)=O)o1, C6H7NO2:

Vibrational wavenumbers, cm⁻¹: 69, 122, 133, 150, 162, 270, 329, 399, 505, 550, 619, 643, 651, 690, 767, 817, 888, 956, 983, 1006, 1038, 1068, 1092, 1183, 1238, 1258, 1386, 1394, 1422, 1486, 1501, 1594, 1622, 1661, 1757, 3048, 3114, 3148, 3262, 3280, 3616, 3758
Zero-point energy: 78.1 kcal/mol
Entropy at 298.15 K (vibrations below 60 cm^-1 counted as 60): 386.5 J/(mol K)
Rotational constants (GHz): 3.927, 1.133, 0.884